**Reaction energies, calculated (isolated molecules, 298.15 K, from a machine-learned potential, ±3 kJ/mol)**

reaction: type | reaction enthalpy (kJ/mol) | ΔG (kJ/mol)
Brc1ccnc(Cc2ccccc2)n1 + hydrogen chloride (Cl) ⇌ Clc1ccnc(Cc2ccccc2)n1 + hydrogen bromide (Br): exchange of bromine for chlorine | 2 | 2